# Computed vibrations (isolated molecules, harmonic)

## C=C(CO/C=C/OC)OC, C7H12O3

Frequencies (harmonic, cm-1): 35, 43, 67, 127, 163, 210, 248, 261, 270, 308, 326, 374, 418, 495, 521, 592, 634, 749, 800, 833, 888, 931, 944, 984, 1026, 1068, 1112, 1184, 1185, 1190, 1214, 1228, 1257, 1294, 1319, 1330, 1342, 1416, 1429, 1478, 1485, 1495, 1501, 1502, 1517, 1518, 1706, 1721, 3013, 3026, 3030, 3077, 3095, 3098, 3158, 3160, 3187, 3195, 3222, 3281
Zero-point energy: 486.2 kJ/mol
Entropy at 298.15 K (vibrations below 60 cm^-1 counted as 60): 441.4 J/(mol K)
Rotational constants (GHz): 3.042, 0.517, 0.484

## CC(=O)C/C(C=O)=N\O, C5H7NO3

Frequencies (harmonic, cm-1): 14, 40, 108, 116, 159, 220, 299, 347, 375, 433, 456, 507, 528, 631, 678, 838, 864, 883, 984, 1016, 1021, 1056, 1192, 1209, 1308, 1366, 1372, 1399, 1430, 1449, 1475, 1487, 1691, 1752, 1785, 3001, 3046, 3062, 3113, 3120, 3168, 3829
Zero-point energy: 316.0 kJ/mol
Entropy at 298.15 K (vibrations below 60 cm^-1 counted as 60): 409.7 J/(mol K)
Rotational constants (GHz): 1.968, 1.371, 0.959

## CSNC(=S)NCN, C3H9N3S2

Frequencies (harmonic, cm-1): 50, 75, 91, 131, 165, 208, 258, 302, 360, 398, 452, 514, 553, 617, 656, 709, 745, 869, 878, 918, 976, 979, 1071, 1143, 1180, 1289, 1319, 1348, 1404, 1416, 1465, 1474, 1487, 1495, 1562, 1666, 3046, 3084, 3141, 3141, 3152, 3504, 3555, 3596, 3601
Zero-point energy: 359.2 kJ/mol
Entropy at 298.15 K (vibrations below 60 cm^-1 counted as 60): 418.1 J/(mol K)
Rotational constants (GHz): 2.225, 0.836, 0.689

## CC(C)NN[C@@H]1C[C@@H](C)[C@@H](C(N)=O)C1, C10H21N3O

Frequencies (harmonic, cm-1): 14, 45, 53, 65, 77, 117, 156, 167, 187, 221, 246, 253, 256, 281, 315, 345, 360, 398, 437, 453, 484, 502, 581, 592, 653, 733, 750, 792, 812, 845, 869, 912, 917, 924, 934, 946, 966, 984, 1003, 1005, 1036, 1069, 1087, 1107, 1137, 1149, 1173, 1180, 1192, 1198, 1219, 1247, 1266, 1287, 1299, 1324, 1340, 1355, 1360, 1368, 1384, 1391, 1404, 1416, 1416, 1434, 1471, 1480, 1486, 1494, 1496, 1503, 1504, 1513, 1517, 1533, 1624, 1754, 2948, 2990, 3032, 3033, 3036, 3039, 3050, 3064, 3078, 3093, 3104, 3106, 3111, 3114, 3125, 3128, 3135, 3421, 3440, 3610, 3755
Zero-point energy: 827.1 kJ/mol
Entropy at 298.15 K (vibrations below 60 cm^-1 counted as 60): 531.0 J/(mol K)
Rotational constants (GHz): 1.319, 0.333, 0.315

## NC(=O)c1cc(NC(=O)Nc2nnno2)cnc1OC(F)(F)F, C9H6F3N7O4

Frequencies (harmonic, cm-1): 13, 24, 33, 46, 57, 63, 92, 98, 104, 144, 158, 195, 220, 236, 282, 311, 314, 338, 361, 381, 422, 439, 445, 456, 498, 535, 555, 558, 572, 616, 623, 628, 632, 660, 677, 689, 735, 740, 751, 773, 797, 797, 842, 857, 933, 951, 972, 976, 1015, 1031, 1053, 1107, 1122, 1141, 1225, 1243, 1260, 1267, 1269, 1282, 1310, 1325, 1340, 1387, 1454, 1463, 1489, 1538, 1609, 1626, 1638, 1649, 1671, 1752, 1800, 3190, 3255, 3462, 3608, 3631, 3750
Zero-point energy: 481.9 kJ/mol
Entropy at 298.15 K (vibrations below 60 cm^-1 counted as 60): 612.7 J/(mol K)
Rotational constants (GHz): 0.555, 0.108, 0.092

## C#CCCC([SiH3])=S, C5H8SSi

Frequencies (harmonic, cm-1): 38, 86, 141, 146, 187, 230, 318, 345, 424, 527, 584, 646, 651, 661, 697, 832, 884, 934, 952, 963, 977, 1021, 1097, 1169, 1229, 1260, 1338, 1365, 1482, 1489, 2176, 2251, 2266, 2278, 3045, 3052, 3098, 3109, 3460
Zero-point energy: 283.6 kJ/mol
Entropy at 298.15 K (vibrations below 60 cm^-1 counted as 60): 394.8 J/(mol K)
Rotational constants (GHz): 2.282, 1.341, 0.990